Calculated reaction enthalpies from bond strengths (isolated molecules, 298.15 K, bond dissociation enthalpies in kcal/mol, ±0.5 kcal/mol)

COC(C)(C)OC + chlorine, ClCl -> COC(C)(Cl)OC + chloromethane, CCl; broken C-C in COC(C)(C)OC 88.1, Cl-Cl in chlorine, ClCl 57.8; formed C-Cl in COC(C)(Cl)OC 85.6, C-Cl in chloromethane, CCl 83.6; ΔH 145.9 - 169.2 = -23.3 kcal/mol